Calculated positions (Å), a relaxed molecule. Atoms in the order of the SMILES, hydrogens last

22
C8H12O2
C -1.62 -0.75 2.18
O -0.26 -0.40 2.29
C 0.58 -1.25 1.52
C 0.46 -1.01 0.04
C -0.05 -1.96 -0.72
O -0.48 -2.81 -1.39
C 0.86 0.31 -0.54
C -0.05 1.55 -0.35
C 0.38 2.02 -1.76
C 0.76 0.55 -2.07
H -1.98 -0.63 1.16
H -1.79 -1.78 2.50
H -2.17 -0.08 2.83
H 1.59 -1.00 1.84
H 0.38 -2.30 1.76
H 1.86 0.56 -0.20
H 0.14 2.20 0.50
H -1.10 1.25 -0.34
H -0.36 2.49 -2.39
H 1.27 2.65 -1.71
H 1.65 0.36 -2.67
H -0.09 0.02 -2.49

Bonds of each atom but hydrogen, with their lengths:
C1: O2 1.41, H11 1.09, H12 1.09, H13 1.08
O2: C1 1.41, C3 1.42
C3: O2 1.42, C4 1.50, H14 1.09, H15 1.10
C4: C3 1.50, C5 1.32, C7 1.50
C5: C4 1.32, O6 1.16
O6: C5 1.16
C7: C4 1.50, C8 1.55, C10 1.55, H16 1.09
C8: C7 1.55, C9 1.55, H17 1.09, H18 1.09
C9: C8 1.55, C10 1.55, H19 1.08, H20 1.09
C10: C7 1.55, C9 1.55, H21 1.09, H22 1.09

Double bonds: C4=C5, C5=O6

SMILES: COCC(=C=O)C1CCC1